Calculated positions (Å), relaxed molecules. Atoms in no particular order

atom,x (Å),y (Å),z (Å)
H1,0.730,4.111,2.720
F2,1.837,-4.663,-1.699
H3,-2.695,-0.034,0.161
H4,-0.980,4.490,2.630
C5,-1.692,0.396,0.156
C6,-0.114,-2.889,-0.946
C7,2.037,-3.410,-2.120
C8,-1.297,0.696,1.573
C9,1.368,-1.080,-1.537
H10,-1.942,-2.316,0.010
H11,0.122,5.081,1.358
F12,1.931,-3.429,-3.458
C13,-1.013,-1.969,-0.420
C14,-0.734,-0.605,-0.447
C15,-0.330,2.997,1.240
C16,1.076,-2.441,-1.503
H17,-0.337,-3.945,-0.923
O18,-0.195,2.971,0.031
C19,0.468,-0.168,-1.009
H20,0.685,0.892,-1.025
H21,-1.698,1.304,-0.437
H22,2.296,-0.740,-1.975
C23,-0.100,4.260,2.030
F24,3.310,-3.096,-1.844
H25,-0.514,1.874,3.104
H26,-1.510,-0.091,2.290
C27,-0.709,1.806,2.041

Bonds of each atom but hydrogen, with their lengths:
F2: C7 1.337
C5: H3 1.091, C8 1.501, C14 1.511, H21 1.085
C6: C13 1.390, C16 1.388, H17 1.080
C7: F2 1.337, F12 1.342, C16 1.498, F24 1.340
C8: C5 1.501, H26 1.086, C27 1.340
C9: C16 1.392, C19 1.386, H22 1.081
F12: C7 1.342
C13: C6 1.390, H10 1.081, C14 1.393
C14: C5 1.511, C13 1.393, C19 1.397
C15: O18 1.217, C23 1.507, C27 1.484
C16: C6 1.388, C7 1.498, C9 1.392
O18: C15 1.217
C19: C9 1.386, C14 1.397, H20 1.082
C23: H1 1.090, H4 1.090, H11 1.084, C15 1.507
F24: C7 1.340
C27: C8 1.340, C15 1.484, H25 1.083

Double bonds: C8=C27, C15=O18
Aromatic bonds: C6:C13, C6:C16, C9:C16, C9:C19, C13:C14, C14:C19

SMILES: CC(=O)/C=C\Cc1ccc(C(F)(F)F)cc1

Atoms in the order of the SMILES: C23, C15, O18, C27, C8, C5, C14, C13, C6, C16, C7, F12, F24, F2, C9, C19

---

atom,x (Å),y (Å),z (Å)
H1,-1.246,1.801,0.412
H2,-1.287,0.811,-2.349
H3,1.732,-1.933,1.565
O4,1.867,-0.311,0.277
C5,2.375,-1.077,1.380
N6,-0.906,1.911,-0.542
H7,0.976,1.271,-1.404
F8,-1.737,-1.571,-1.309
O9,0.019,0.088,1.492
C10,0.656,0.208,0.473
F11,-3.322,-0.099,-1.001
C12,-1.153,0.684,-1.282
H13,3.363,-1.397,1.076
C14,-2.026,-0.384,-0.708
H15,2.424,-0.461,2.273
C16,0.197,0.965,-0.723
H17,-1.934,-0.507,0.368

Bonds of each atom but hydrogen, with their lengths:
O4: C5 1.436, C10 1.332
C5: H3 1.086, O4 1.436, H13 1.082, H15 1.086
N6: H1 1.019, C12 1.454, C16 1.464
F8: C14 1.362
O9: C10 1.208
C10: O4 1.332, O9 1.208, C16 1.488
F11: C14 1.359
C12: H2 1.083, N6 1.454, C14 1.494, C16 1.488
C14: F8 1.362, F11 1.359, C12 1.494, H17 1.087
C16: N6 1.464, H7 1.079, C10 1.488, C12 1.488

Double bond: O9=C10

SMILES: COC(=O)[C@@H]1N[C@@H]1C(F)F

Atoms in the order of the SMILES: C5, O4, C10, O9, C16, N6, C12, C14, F11, F8

---

atom,x (Å),y (Å),z (Å)
C1,0.234,-0.260,0.455
C2,-1.512,-2.259,2.041
C3,-0.147,1.371,-3.072
H4,2.387,2.244,-1.962
H5,1.426,3.736,-2.027
H6,-0.970,0.664,-3.159
H7,-2.036,-0.609,3.283
H8,-1.111,-4.274,1.649
H9,0.658,-1.185,0.828
H10,1.535,-0.153,-1.162
H11,0.762,0.908,-3.458
H12,0.109,-3.410,2.744
C13,-0.793,-3.373,2.151
H14,-2.412,-2.246,1.438
H15,-0.384,2.247,-3.675
C16,0.707,0.329,-0.649
H17,1.959,3.102,-0.468
C18,1.610,2.823,-1.461
C19,-1.205,-0.932,2.659
S20,-1.076,0.383,1.422
Cl21,0.219,-0.985,3.741
P22,0.040,1.878,-1.315

Bonds of each atom but hydrogen, with their lengths:
C1: H9 1.084, C16 1.338, S20 1.751
C2: C13 1.330, H14 1.083, C19 1.496
C3: H6 1.088, H11 1.091, H15 1.090, P22 1.838
C13: C2 1.330, H8 1.079, H12 1.080
C16: C1 1.338, H10 1.087, P22 1.813
C18: H4 1.091, H5 1.090, H17 1.089, P22 1.838
C19: C2 1.496, H7 1.088, S20 1.810, Cl21 1.789
S20: C1 1.751, C19 1.810
Cl21: C19 1.789
P22: C3 1.838, C16 1.813, C18 1.838

Double bonds: C1=C16, C2=C13

SMILES: C=C[C@@H](Cl)S/C=C\P(C)C

Atoms in the order of the SMILES: C13, C2, C19, Cl21, S20, C1, C16, P22, C18, C3

---

atom,x (Å),y (Å),z (Å)
O1,-2.173,-1.174,-0.593
H2,0.760,-0.261,-1.271
C3,0.933,1.443,2.508
C4,0.957,1.093,1.059
H5,-0.357,-1.208,-3.190
H6,-0.127,-2.679,-2.241
H7,1.941,0.893,0.646
C8,-0.201,0.493,0.411
N9,-0.053,-0.375,-0.691
H10,-0.066,1.758,2.805
H11,-1.744,-2.263,-2.835
H12,-1.113,0.296,0.956
F13,1.807,2.489,2.751
C14,-0.815,-1.860,-2.447
O15,0.106,1.867,0.195
C16,-1.111,-1.110,-1.174
H17,1.255,0.594,3.112

Bonds of each atom but hydrogen, with their lengths:
O1: C16 1.212
C3: C4 1.491, H10 1.089, F13 1.385, H17 1.091
C4: C3 1.491, H7 1.086, C8 1.456, O15 1.439
C8: C4 1.456, N9 1.411, H12 1.081, O15 1.424
N9: H2 1.005, C8 1.411, C16 1.376
F13: C3 1.385
C14: H5 1.089, H6 1.089, H11 1.084, C16 1.507
O15: C4 1.439, C8 1.424
C16: O1 1.212, N9 1.376, C14 1.507

Double bond: O1=C16

SMILES: CC(=O)N[C@@H]1O[C@H]1CF

Atoms in the order of the SMILES: C14, C16, O1, N9, C8, O15, C4, C3, F13

---

atom,x (Å),y (Å),z (Å)
C1,-0.208,-1.372,-0.569
H2,1.174,-3.979,1.099
H3,-0.824,-3.397,-0.240
C4,-1.245,2.849,-0.594
H5,1.525,1.542,-0.826
C6,0.576,1.002,-0.850
C7,-2.705,1.414,0.660
H8,-1.084,-1.116,-1.149
N9,-3.476,1.291,1.518
C10,-0.426,1.761,-0.025
H11,-1.579,3.639,0.064
H12,2.652,0.008,0.601
H13,-1.139,3.103,-1.638
C14,1.888,-0.737,0.418
H15,-0.227,1.816,1.038
C16,-0.062,-2.654,-0.053
C17,2.038,-2.021,0.933
H18,0.228,0.989,-1.884
N19,-1.845,1.510,-0.378
C20,1.061,-2.981,0.699
C21,0.767,-0.401,-0.336
H22,2.914,-2.268,1.515

Bonds of each atom but hydrogen, with their lengths:
C1: H8 1.081, C16 1.390, C21 1.396
C4: C10 1.476, H11 1.081, H13 1.080, N19 1.483
C6: H5 1.092, C10 1.504, H18 1.091, C21 1.506
C7: N9 1.160, N19 1.351
N9: C7 1.160
C10: C4 1.476, C6 1.504, H15 1.083, N19 1.484
C14: H12 1.083, C17 1.392, C21 1.392
C16: C1 1.390, H3 1.081, C20 1.391
C17: C14 1.392, C20 1.390, H22 1.080
N19: C4 1.483, C7 1.351, C10 1.484
C20: H2 1.081, C16 1.391, C17 1.390
C21: C1 1.396, C6 1.506, C14 1.392

Triple bond: C7#N9
Aromatic bonds: C1:C16, C1:C21, C14:C17, C14:C21, C16:C20, C17:C20

SMILES: N#CN1C[C@@H]1Cc1ccccc1

Atoms in the order of the SMILES: N9, C7, N19, C4, C10, C6, C21, C1, C16, C20, C17, C14

---

atom,x (Å),y (Å),z (Å)
C1,2.830,-0.209,-1.712
O2,-2.188,-2.046,1.168
C3,1.039,0.993,-2.418
N4,-0.986,2.370,1.214
H5,-0.016,2.611,1.275
H6,0.574,-1.735,1.149
H7,0.633,1.696,-3.134
C8,0.231,0.489,-1.406
O9,-2.559,0.764,1.100
H10,2.578,-1.473,0.002
C11,-1.397,1.085,1.312
C12,-0.041,-0.986,0.646
H13,-0.802,0.804,-1.346
C14,2.103,-0.768,-0.667
H15,0.574,0.566,2.019
C16,-0.352,0.073,1.722
H17,3.870,-0.475,-1.855
H18,-1.807,-1.068,-0.608
H19,-1.002,-2.616,-0.369
N20,2.323,0.665,-2.584
C21,0.768,-0.417,-0.491
H22,-2.673,-1.236,1.369
C23,-1.303,-1.696,0.129
H24,-0.755,-0.446,2.592
H25,-1.644,3.058,0.896

Bonds of each atom but hydrogen, with their lengths:
C1: C14 1.390, H17 1.083, N20 1.335
O2: H22 0.965, C23 1.409
C3: H7 1.082, C8 1.390, N20 1.336
N4: H5 1.001, C11 1.353, H25 1.004
C8: C3 1.390, H13 1.082, C21 1.395
O9: C11 1.224
C11: N4 1.353, O9 1.224, C16 1.511
C12: H6 1.092, C16 1.541, C21 1.507, C23 1.538
C14: C1 1.390, H10 1.082, C21 1.392
C16: C11 1.511, C12 1.541, H15 1.090, H24 1.090
N20: C1 1.335, C3 1.336
C21: C8 1.395, C12 1.507, C14 1.392
C23: O2 1.409, C12 1.538, H18 1.092, H19 1.089

Double bond: O9=C11
Aromatic bonds: C1:C14, C1:N20, C3:C8, C3:N20, C8:C21, C14:C21

SMILES: NC(=O)C[C@@H](CO)c1ccncc1

Atoms in the order of the SMILES: N4, C11, O9, C16, C12, C23, O2, C21, C8, C3, N20, C1, C14